# Computed conformers of N[C@H]1N[C@H]2C[C@H]3NCCCC[C@@]32S1 (isolated molecules, atoms numbered as in the SMILES, hydrogens last, machine-learned potential, ±0.4 kJ/mol)

conformer: shape | relative energy (kJ/mol)
- 1: H14-N1-C2-N3 164° | 0.00
- 2: H14-N1-C2-N3 163° | 0.42
- 3: H14-N1-C2-N3 -58° | 4.00
- 4: H14-N1-C2-N3 -58° | 4.44
- 5: H14-N1-C2-N3 69° | 7.07